**Bonds broken and formed, calculated (gas phase, 298.15 K, bond dissociation enthalpies in kJ/mol, from a machine-learned potential, ±2 kJ/mol)**

CC(=O)OCC(O)OC(C)=O + chloromethane, CCl -> COC(O)COC(C)=O + acetyl chloride, CC(=O)Cl; broken O-C in CC(=O)OCC(O)OC(C)=O 419, C-Cl in chloromethane, CCl 350; formed O-C in COC(O)COC(C)=O 359, C-Cl in acetyl chloride, CC(=O)Cl 352; ΔH 769 - 711 = 58 kJ/mol

Nc1ccc(NC(=S)NCCl)cc1 + chloromethane, CCl -> chloroethane, CCCl + Nc1ccc(NC(=S)NCl)cc1; broken C-N in Nc1ccc(NC(=S)NCCl)cc1 338, C-Cl in chloromethane, CCl 350; formed C-C in chloroethane, CCCl 373, N-Cl in Nc1ccc(NC(=S)NCl)cc1 214; ΔH 688 - 587 = 101 kJ/mol